Electron affinities of radicals (calculated, isolated molecules, 298.15 K, ±0.5 kcal/mol):

radical	anion	electron affinity (kcal/mol)
[O]C(=O)CCSSCO	O=C([O-])CCSSCO	98.6
O=C(O)[CH]CSSCO	O=C(O)[CH-]CSSCO	52.1